Calculated isomers (gas phase, 298.15 K):

C5H7ClOS (±1.5 kJ/mol)

| isomer | relative enthalpy (kJ/mol) |
| --- | --- |
| CC(=O)C(=S)CCCl | 2.5 |
| CC(=O)CC(=S)CCl | 0.0 |
| S=C(CCl)C[C@@H]1CO1 | 122.2 |

C17H20N2O2 (±1.3 kJ/mol)

| isomer | relative enthalpy (kJ/mol) |
| --- | --- |
| c1cc2cc(O[C@@H]3CCC[C@H]4COCC[C@@H]43)ccc2nn1 | 25.8 |
| c1cc2cc(O[C@@H]3CCC[C@@H]4COCC[C@H]43)ccc2nn1 | 0.0 |
| c1cc2cc(O[C@@H]3CCC[C@H]4COCC[C@H]43)ccc2nn1 | 31.6 |
| c1cc2cc(O[C@@H]3CCC[C@@H]4COCC[C@@H]43)ccc2nn1 | 33.5 |

C6H15NOP2 (±0.8 kJ/mol)

| isomer | relative enthalpy (kJ/mol) |
| --- | --- |
| CP(C)C/C(=N/O)P(C)C | 1.9 |
| CP(C)C/C(=N\O)P(C)C | 0.0 |

C15H25BN2O5S (±1.4 kJ/mol)

| isomer | relative enthalpy (kJ/mol) |
| --- | --- |
| C#COB(O)[C@@H]1CC[C@H](C)C[C@@]1(NC(=O)[C@H]1CCNC1)S(C)(=O)=O | 13.3 |
| C#COB(O)[C@@H]1CC[C@@H](C)C[C@]1(NC(=O)[C@@H]1CCNC1)S(C)(=O)=O | 1.8 |
| C#COB(O)[C@@H]1CC[C@@H](C)C[C@@]1(NC(=O)[C@H]1CCNC1)S(C)(=O)=O | 0.0 |
| C#COB(O)[C@@H]1CC[C@@H](C)C[C@@]1(NC(=O)[C@@H]1CCNC1)S(C)(=O)=O | 14.4 |

C6H10N2O (±1.7 kJ/mol)

| isomer | relative enthalpy (kJ/mol) |
| --- | --- |
| N#C[C@@H]1CCN(CO)C1 | 9.9 |
| CO/C(C)=N/CCC#N | 7.1 |
| N#CN1CCC(O)CC1 | 0.0 |

C12H10N2O (±3 kJ/mol)

| isomer | relative enthalpy (kJ/mol) |
| --- | --- |
| N#CC[C@@H](C=O)Cc1ccc(C#N)cc1 | 0.4 |
| C=C[C@@H]1C(=O)N[C@H]1c1ccc(C#N)cc1 | 40.4 |
| CC#CC[C@@H](N=O)c1ccc(C#N)cc1 | 328.7 |
| N#CC[C@@H](CC=O)c1ccc(C#N)cc1 | 0.0 |
| C=C/C=C(/C(=O)C#N)c1ccc(N)cc1 | 74.4 |
| C#CCN(C=O)Cc1ccc(C#N)cc1 | 130.6 |
| C=C/C=C(\CC#N)C(=O)c1ccncc1 | 86.0 |
| C=C[C@@H]1NC(=O)[C@H]1c1ccc(C#N)cc1 | 38.0 |

C8H12O2 (±0.8 kJ/mol)

| isomer | relative enthalpy (kJ/mol) |
| --- | --- |
| C=C(/C=C\C(C)=O)COC | 16.8 |
| C=C(/C=C/C(C)=O)COC | 0.0 |

C14H9NS (±3 kJ/mol)

| isomer | relative enthalpy (kJ/mol) |
| --- | --- |
| N#Cc1ccc(CC#Cc2cccs2)cc1 | 27.7 |
| CC#Cc1ccc(-c2ccc(C#N)cc2)s1 | 0.0 |
| N#Cc1ccc(C=C=Cc2cccs2)cc1 | 8.2 |
| N#Cc1ccc([C@@H]2C=C2c2cccs2)cc1 | 80.3 |